Isomers, computed (gas phase, 298.15 K, machine-learned potential, ±0.013 eV)

C5H7N3

{"isomer": "C=CC/C=C\\N=[N+]=[N-]", "relative_enthalpy_ev": 3.426}
{"isomer": "CCc1cnnnc1", "relative_enthalpy_ev": 2.433}
{"isomer": "c1n[nH]c2c1CCN2", "relative_enthalpy_ev": 1.729}
{"isomer": "Cc1ccc(N)nn1", "relative_enthalpy_ev": 1.160}
{"isomer": "Nc1ccc(N)nc1", "relative_enthalpy_ev": 0.270}
{"isomer": "Cc1nccc(N)n1", "relative_enthalpy_ev": 0.000}

CH3BBrCl

{"isomer": "ClCBBr", "relative_enthalpy_ev": 0.267}
{"isomer": "ClBCBr", "relative_enthalpy_ev": 0.000}